## Calculated enthalpies of isomers of C9H10F2O (gas phase, 298.15 K, ±0.2 kcal/mol)

isomer: enthalpy above the lowest of these (kcal/mol)
C#C[C@@H](C=C)OC/C=C\C(F)F: 2.4
C#C[C@@H](C=C)OC/C=C/C(F)F: 0.0